# Calculated bonds broken and formed (isolated molecules, 298.15 K, bond dissociation enthalpies in kcal/mol, machine-learned potential, ±0.5 kcal/mol)

NC(=O)CNC(=O)c1cccc(O)c1 + hydrogen peroxide (OO) -> O=C(O)c1cccc(O)c1 + NC(=O)CNO; broken C-N in NC(=O)CNC(=O)c1cccc(O)c1 96.1, O-O in hydrogen peroxide (OO) 50.1; formed C-O in O=C(O)c1cccc(O)c1 109.7, N-O in NC(=O)CNO 61.6; ΔH 146.2 - 171.3 = -25.1 kcal/mol

CC(C)(C)C=CCO + chlorine (ClCl) -> CC(C)(C=CCO)CCl + hydrogen chloride (Cl); broken C-H in CC(C)(C)C=CCO 102.4, Cl-Cl in chlorine (ClCl) 57.8; formed C-Cl in CC(C)(C=CCO)CCl 85.7, H-Cl in hydrogen chloride (Cl) 103.0; ΔH 160.2 - 188.7 = -28.5 kcal/mol

NC(=O)C1CCC(N)CC1O + hydrogen fluoride (F) -> NF + NC(=O)C1CCCCC1O; broken N-C in NC(=O)C1CCC(N)CC1O 88.7, F-H in hydrogen fluoride (F) 136.3; formed N-F in NF 69.7, C-H in NC(=O)C1CCCCC1O 99.2; ΔH 225.0 - 168.9 = 56.1 kcal/mol